Acidities (computed, gas phase, 298.15 K, machine-learned potential, ±2 kJ/mol):

COC(=O)CNc1cccc(C#N)c1:

ion formed: atom, deprotonation enthalpy (kJ/mol)
COC(=O)C[N-]c1cccc(C#N)c1: N, 1463.1
COC(=O)[CH-]Nc1cccc(C#N)c1: C, 1480.2

CCCNS(=O)(=O)CN(C)C:

CCC[N-]S(=O)(=O)CN(C)C: N, 1445.2
CCCNS(=O)(=O)[CH-]N(C)C: C, 1543.8

FCN=CCS:

FCN=CC[S-]: S, 1446.7

NC(=O)N1CCC(F)CC1=O:

NC(=O)N1CCC(F)[CH-]C1=O: C, 1451.9
[NH-]C(=O)N1CCC(F)CC1=O: N, 1496.3

C[Si](C)(C)CC(=NO)c1ccc(N)cc1:

C[Si](C)(C)CC(=N[O-])c1ccc(N)cc1: O, 1487.1
C[Si](C)(C)CC(=NO)c1ccc([NH-])cc1: N, 1496.6